**Conformers, computed (isolated molecules, atoms numbered as in the SMILES, hydrogens last, from a machine-learned potential, ±0.004 eV)**

C#CC[C@@H]1CC[C@H]1CCl

conformer  shape                                energy above the lowest (eV)
1          C2-C3-C4-C5 53°; C6-C7-C8-Cl9 171°   0.000
2          C2-C3-C4-C5 171°; C6-C7-C8-Cl9 -67°  0.006
3          C2-C3-C4-C5 54°; C6-C7-C8-Cl9 55°    0.013
4          C2-C3-C4-C5 -65°; C6-C7-C8-Cl9 172°  0.014
5          C2-C3-C4-C5 -69°; C6-C7-C8-Cl9 -69°  0.038

C#CC[C@@H]1CC[C@@H]1CN

conformer  shape                                                   energy above the lowest (eV)
1          C2-C3-C4-C5 -72°; C6-C7-C8-N9 -171°; C7-C8-N9-H21 -62°  0.000
2          C2-C3-C4-C5 174°; C6-C7-C8-N9 71°; C7-C8-N9-H21 -179°   0.010
3          C2-C3-C4-C5 -178°; C6-C7-C8-N9 -180°; C7-C8-N9-H21 53°  0.012
4          C2-C3-C4-C5 -68°; C6-C7-C8-N9 74°; C7-C8-N9-H21 59°     0.031
5          C2-C3-C4-C5 175°; C6-C7-C8-N9 62°; C7-C8-N9-H21 -177°   0.043